Star of single atoms of Si, Si21, calculated:

Start (Å):
Si -0.01 8.48 0.06
Si -0.80 6.08 -0.06
Si -1.59 3.84 -0.03
Si -2.25 1.46 -0.04
Si -3.11 -0.86 -0.04
Si -3.73 -3.17 0.08
Si -4.58 -5.42 0.05
Si -2.08 -4.91 -0.04
Si -0.29 -3.58 -0.03
Si 1.67 -1.98 -0.03
Si 3.61 -0.59 0.11
Si 5.72 0.99 0.09
Si 7.67 2.33 0.00
Si 3.63 2.58 0.02
Si 1.15 2.54 -0.06
Si -3.64 2.54 -0.01
Si -6.08 2.63 -0.06
Si -5.60 0.90 0.04
Si 2.18 -4.92 0.04
Si 4.25 -6.39 -0.09
Si 3.81 -3.11 0.08

Relaxed: Si21
Energy released: 618 kcal/mol, ±2%

Relaxed positions (Å):
Si 1.00 2.87 0.23
Si -1.35 3.06 0.36
Si -1.77 1.70 -1.64
Si -0.02 0.18 -1.65
Si -0.26 -2.14 -2.35
Si -1.89 -2.51 -0.48
Si -3.02 -0.44 0.31
Si -3.31 -2.66 1.32
Si -0.92 -2.73 2.05
Si 0.40 -0.77 1.73
Si 2.63 -0.51 2.48
Si 2.62 1.72 1.56
Si 2.62 4.01 1.52
Si 3.45 2.89 -0.61
Si 2.12 1.01 -0.69
Si -1.02 0.73 0.62
Si -4.05 0.71 -1.58
Si -2.34 -0.74 -2.11
Si 0.47 -2.81 0.19
Si 2.15 -2.92 -1.35
Si 2.43 -1.19 0.20


Table of single atoms of C, C22:

Start (Å):
C (-2.94, -2.01, -0.03); C (-1.62, -2.03, -0.11); C (-0.12, -1.93, -0.03); C (1.29, -1.94, -0.01); C (2.73, -1.91, 0.01); C (2.98, -0.89, -0.01); C (3.05, 0.38, -0.02); C (2.92, 2.00, -0.04); C (1.64, 2.04, 0.00); C (0.11, 1.91, 0.02); C (-1.13, 2.05, -0.08); C (-2.68, 2.11, -0.01); C (-3.04, 0.95, -0.02); C (-3.03, -0.52, -0.07); C (-2.98, -2.02, -1.55); C (-2.96, -1.90, -2.96); C (-2.98, 2.04, -1.55); C (-3.00, 1.96, -2.94); C (3.04, -2.06, -1.45); C (3.01, -1.92, -3.02); C (3.06, 2.12, -1.64); C (3.02, 1.88, -2.96)

Relaxed: C22
Energy released: 2501 kJ/mol, ±2%


Wheel of single atoms of Al and O, Al12O14:

Start (Å):
O 4.92 -0.04 0.05
O 3.65 3.12 0.06
Al 2.42 4.37 -0.06
O 0.73 4.67 0.12
Al -0.78 4.67 0.01
O -2.52 4.31 -0.23
Al -3.67 3.04 -0.02
O -4.48 1.67 -0.01
Al -4.94 0.03 -0.10
O -4.44 -1.71 0.07
Al -3.72 -3.17 0.00
O -2.60 -4.21 0.09
Al -0.77 -4.73 0.04
O 0.88 -4.68 0.09
Al 2.47 -4.28 -0.05
O 3.67 -3.07 0.06
Al 4.54 -1.59 -0.01
O -3.20 0.10 -0.03
Al -1.60 -0.04 -0.08
O 0.09 -0.07 0.06
Al 1.68 -0.01 -0.06
O 3.13 -0.00 0.00
Al 0.09 -3.31 0.06
O -0.07 -1.67 0.04
Al 0.05 1.57 0.04
O 0.06 3.27 0.07

Relaxed: Al12O14
Energy released: 4829 kJ/mol, ±2%


Wheel of single atoms of Mg and O, Mg13O14:

Start (Å):
O (5.61, -0.11, 0.00); Mg (5.20, 1.90, -0.02); O (4.17, 3.44, 0.10); Mg (2.90, 4.86, -0.00); O (0.90, 5.35, -0.01); Mg (-0.93, 5.28, -0.08); O (-2.92, 4.85, 0.09); Mg (-4.27, 3.43, -0.00); O (-5.12, 1.84, 0.03); Mg (-5.67, -0.02, 0.02); O (-5.18, -1.88, 0.08); Mg (-4.13, -3.48, -0.01); O (-2.80, -4.76, -0.02); Mg (-0.93, -5.43, -0.05); O (0.87, -5.47, -0.07); Mg (2.77, -4.88, -0.01); O (4.20, -3.50, 0.02); Mg (5.18, -1.94, 0.07); O (-3.71, 0.02, 0.05); Mg (-1.69, 0.04, 0.04); O (-0.02, 0.02, 0.06); Mg (1.96, 0.02, 0.08); O (3.72, -0.02, 0.00); Mg (-0.01, -3.82, 0.03); O (0.03, -1.79, -0.04); Mg (0.03, 1.91, -0.01); O (0.01, 3.75, 0.06)

Relaxed: Mg13O14
Energy released: 28.3 eV, ±2%

Relaxed positions (Å):
O 5.18 0.56 -0.41
Mg 4.04 2.18 0.12
O 4.43 3.94 0.14
Mg 2.94 4.95 0.41
O 1.54 6.12 -0.35
Mg 0.15 4.81 -0.28
O -0.66 3.24 -0.82
Mg -1.77 1.78 -0.49
O -3.05 0.45 -0.36
Mg -4.28 -0.98 -0.40
O -5.37 -2.40 -0.87
Mg -4.24 -3.56 -0.01
O -2.88 -4.91 0.11
Mg -1.42 -5.80 -0.46
O -0.04 -4.68 -0.10
Mg 1.08 -3.18 -0.02
O 2.35 -1.84 -0.30
Mg 3.51 -0.45 -0.54
O -3.02 -2.16 0.71
Mg -1.76 -0.67 0.66
O -0.41 0.79 0.56
Mg 1.02 -0.49 0.43
O 2.42 1.02 0.09
Mg -1.57 -3.42 0.64
O -0.24 -1.99 0.73
Mg 0.82 2.29 0.29
O 1.38 4.01 0.94